Computed bond dissociation enthalpies (isolated molecules, 298.15 K, some bonds left out, from a machine-learned potential, ±2 kJ/mol)

**COC(=O)COC(=O)C(O)C#N**

bond  radicals formed                                  bond dissociation enthalpy (kJ/mol)
O-H   COC(=O)COC(=O)C([O])C#N + [H] (hydrogen atom)    470
C-O   COC(=O)C[O] + N#CC(O)[C]=O                       438
C-O   C[O] (methoxy radical) + N#CC(O)C(=O)OC[C]=O     425
C-H   [CH2]OC(=O)COC(=O)C(O)C#N + [H] (hydrogen atom)  420
C-C   COC(=O)COC(=O)[CH]O + [C]#N                      412
C-H   COC(=O)[CH]OC(=O)C(O)C#N + [H] (hydrogen atom)   401
C-C   CO[C]=O + [CH2]OC(=O)C(O)C#N                     385
C-O   [CH3] (methyl radical) + N#CC(O)C(=O)OCC([O])=O  383
C-O   [CH2]C(=O)OC + N#CC(O)C([O])=O                   371
C-O   COC(=O)COC(=O)[CH]C#N + [OH] (hydroxyl radical)  346
C-C   COC(=O)CO[C]=O + N#C[CH]O                        331
C-H   COC(=O)COC(=O)[C](O)C#N + [H] (hydrogen atom)    331

**OC1CCN=N1**

bond  radicals formed                        bond dissociation enthalpy (kJ/mol)
C-H   OC1[CH]CN=N1 + [H] (hydrogen atom)     419
C-H   OC1C[CH]N=N1 + [H] (hydrogen atom)     362
C-O   [OH] (hydroxyl radical) + [CH]1CCN=N1  349
C-H   O[C]1CCN=N1 + [H] (hydrogen atom)      320

**CC(=O)Oc1cccc(OC(C)=O)c1**

bond  radicals formed                                     bond dissociation enthalpy (kJ/mol)
C-H   CC(=O)Oc1[c]c(OC(C)=O)ccc1 + [H] (hydrogen atom)    481
C-H   CC(=O)Oc1[c]ccc(OC(C)=O)c1 + [H] (hydrogen atom)    479
C-H   CC(=O)Oc1c[c]cc(OC(C)=O)c1 + [H] (hydrogen atom)    474
C-O   CC([O])=O + CC(=O)Oc1c[c]ccc1                       418
C-H   [CH2]C(=O)Oc1cccc(OC(C)=O)c1 + [H] (hydrogen atom)  412
C-C   [CH3] (methyl radical) + CC(=O)Oc1cccc(O[C]=O)c1    391
C-O   C[C]=O (acetyl radical) + CC(=O)Oc1cccc([O])c1      319

**Cc1ccc(-c2cc[nH]c(=O)c2)cc1**

bond  radicals formed                                        bond dissociation enthalpy (kJ/mol)
C-C   Cc1cc[c]cc1 + O=c1c[c]cc[nH]1                          490
C-H   Cc1ccc(-c2[c]c[nH]c(=O)c2)cc1 + [H] (hydrogen atom)    486
C-H   Cc1ccc(-c2[c]c(=O)[nH]cc2)cc1 + [H] (hydrogen atom)    484
C-H   Cc1ccc(-c2c[c][nH]c(=O)c2)cc1 + [H] (hydrogen atom)    473
C-H   Cc1[c]cc(-c2cc[nH]c(=O)c2)cc1 + [H] (hydrogen atom)    472
C-H   Cc1c[c]c(-c2cc[nH]c(=O)c2)cc1 + [H] (hydrogen atom)    469
C-C   [CH3] (methyl radical) + O=c1cc(-c2cc[c]cc2)cc[nH]1    434
N-H   Cc1ccc(C2=CC(=O)[N]C=C2)cc1 + [H] (hydrogen atom)      403
C-H   [CH2]c1ccc(-c2cc[nH]c(=O)c2)cc1 + [H] (hydrogen atom)  372

**CSCC(C)CN(C)C**

bond  radicals formed                          bond dissociation enthalpy (kJ/mol)
C-H   [CH2]C(CSC)CN(C)C + [H] (hydrogen atom)  426
C-H   CSC[C](C)CN(C)C + [H] (hydrogen atom)    397
C-H   CS[CH]C(C)CN(C)C + [H] (hydrogen atom)   389
C-H   [CH2]SCC(C)CN(C)C + [H] (hydrogen atom)  388
C-H   [CH2]N(C)CC(C)CSC + [H] (hydrogen atom)  387
C-H   CSCC(C)[CH]N(C)C + [H] (hydrogen atom)   385
C-C   CSC[CH]CN(C)C + [CH3] (methyl radical)   364
C-C   [CH2]SC + C[CH]CN(C)C                    337
C-N   [CH2]C(C)CSC + C[N]C                     334
C-C   C[CH]CSC + [CH2]N(C)C                    330
C-N   C[N]CC(C)CSC + [CH3] (methyl radical)    325
C-S   C[S] + [CH2]C(C)CN(C)C                   307
C-S   [CH3] (methyl radical) + CC(C[S])CN(C)C  292

**CSCCC(Br)c1ccc(F)cc1**

bond  radicals formed                                 bond dissociation enthalpy (kJ/mol)
C-F   CSCCC(Br)c1cc[c]cc1 + [F] (fluorine atom)       530
C-H   CSCCC(Br)c1c[c]c(F)cc1 + [H] (hydrogen atom)    482
C-H   CSCCC(Br)c1[c]cc(F)cc1 + [H] (hydrogen atom)    474
C-C   CSCC[CH]Br + Fc1cc[c]cc1                        432
C-H   CSC[CH]C(Br)c1ccc(F)cc1 + [H] (hydrogen atom)   401
C-H   [CH2]SCCC(Br)c1ccc(F)cc1 + [H] (hydrogen atom)  392
C-H   CS[CH]CC(Br)c1ccc(F)cc1 + [H] (hydrogen atom)   388
C-H   CSCC[C](Br)c1ccc(F)cc1 + [H] (hydrogen atom)    371
C-C   [CH2]SC + [CH2]C(Br)c1ccc(F)cc1                 339
C-C   [CH2]CSC + Fc1ccc([CH]Br)cc1                    329
C-S   C[S] + [CH2]CC(Br)c1ccc(F)cc1                   309
C-S   [CH3] (methyl radical) + Fc1ccc(C(Br)CC[S])cc1  309
C-Br  CSCC[CH]c1ccc(F)cc1 + [Br] (bromine atom)       254

**C=CCC=CCC(C)C**

bond  radicals formed                            bond dissociation enthalpy (kJ/mol)
C-H   [CH]=CCC=CCC(C)C + [H] (hydrogen atom)     465
C-H   C=CC[C]=CCC(C)C + [H] (hydrogen atom)      455
C-H   C=CCC=[C]CC(C)C + [H] (hydrogen atom)      453
C-H   C=[C]CC=CCC(C)C + [H] (hydrogen atom)      451
C-H   [CH2]C(C)CC=CCC=C + [H] (hydrogen atom)    426
C-C   [CH]=CCC=C + [CH2]C(C)C                    425
C-H   C=CCC=CC[C](C)C + [H] (hydrogen atom)      407
C-C   C=CCC=CC[CH]C + [CH3] (methyl radical)     372
C-C   [CH2]C=C (allyl radical) + [CH]=CCC(C)C    362
C-H   C=CCC=C[CH]C(C)C + [H] (hydrogen atom)     361
C-C   [CH]=C (vinyl radical) + [CH2]C=CCC(C)C    359
C-H   C=C[CH]C=CCC(C)C + [H] (hydrogen atom)     326
C-C   [CH2]C=CCC=C + C[CH]C (isopropyl radical)  308

**CN=C(CC1CO1)C(N)=O**

bond  radicals formed                               bond dissociation enthalpy (kJ/mol)
N-H   CN=C(CC1CO1)C([NH])=O + [H] (hydrogen atom)   485
C-H   CN=C(CC1[CH]O1)C(N)=O + [H] (hydrogen atom)   436
C-H   CN=C(C[C]1CO1)C(N)=O + [H] (hydrogen atom)    433
C-N   CN=C([C]=O)CC1CO1 + [NH2] (amino radical)     431
C-C   CN=[C]C(N)=O + [CH2]C1CO1                     379
C-H   CN=C([CH]C1CO1)C(N)=O + [H] (hydrogen atom)   372
C-C   CN=[C]CC1CO1 + N[C]=O                         364
C-C   [CH2]C(=NC)C(N)=O + [CH]1CO1                  357
C-H   [CH2]N=C(CC1CO1)C(N)=O + [H] (hydrogen atom)  357
C-N   [CH3] (methyl radical) + [N]=C(CC1CO1)C(N)=O  316